Calculated proton affinities (gas phase, 298.15 K, from a machine-learned potential, ±1.9 kJ/mol)

COC(O)CSC

ion formed	atom	proton affinity (kJ/mol)
COC(O)C[SH+]C	S	839
C[OH+]C(O)CSC	O	833
COC([OH2+])CSC	O	818

COCC(O)(OC)OC

ion formed	atom	proton affinity (kJ/mol)
COC(O)(C[OH+]C)OC	O	844
COCC(O)(OC)[OH+]C	O	840
COCC([OH2+])(OC)OC	O	834

COCC(O)OC

ion formed	atom	proton affinity (kJ/mol)
COC(O)C[OH+]C	O	838
COCC(O)[OH+]C	O	834
COCC([OH2+])OC	O	820

COCCC(O)OC

ion formed	atom	proton affinity (kJ/mol)
COC(O)CC[OH+]C	O	880
COCCC(O)[OH+]C	O	879
COCCC([OH2+])OC	O	856

C#CC(O)C(C)=O

ion formed	atom	proton affinity (kJ/mol)
C#CC(O)C(C)=[OH+]	O	820

C#CCC(O)C(C)=O

ion formed	atom	proton affinity (kJ/mol)
C#CCC(O)C(C)=[OH+]	O	833
C#CCC([OH2+])C(C)=O	O	811

C=C(C)C(O)C(=O)CC

ion formed	atom	proton affinity (kJ/mol)
C=C(C)C(O)C(=[OH+])CC	O	845

C=C(C)C(O)C(=O)CO

ion formed	atom	proton affinity (kJ/mol)
C=C(C)C(O)C(=[OH+])CO	O	831
C=C(C)C([OH2+])C(=O)CO	O	809